## Calculated reaction enthalpies from bond strengths (gas phase, 298.15 K, bond dissociation enthalpies in kJ/mol, ±2 kJ/mol)

CC(C)(C)CS(N)(=O)=O + methane (C) → CC(C)(C)CS(C)(=O)=O + ammonia (N); broken S-N in CC(C)(C)CS(N)(=O)=O 321, C-H in methane (C) 438; formed S-C in CC(C)(C)CS(C)(=O)=O 294, N-H in ammonia (N) 449; ΔH 759 - 743 = 16 kJ/mol